Electron affinities of radicals (computed, gas phase, 298.15 K, ±3 kJ/mol):

{"radical": "NC([CH]C(=O)O)CC(=O)O", "anion": "NC([CH-]C(=O)O)CC(=O)O", "electron_affinity_kj_per_mol": 256}
{"radical": "NC(CC([O])=O)CC(=O)O", "anion": "NC(CC(=O)[O-])CC(=O)O", "electron_affinity_kj_per_mol": 409}
{"radical": "[NH]C1(NCc2cc(F)cc(C=O)c2)Cc2nn[nH]c2C(B(O)O)C1", "anion": "[NH-]C1(NCc2cc(F)cc(C=O)c2)Cc2nn[nH]c2C(B(O)O)C1", "electron_affinity_kj_per_mol": 243}
{"radical": "NC1(NCc2cc(F)cc(C=O)c2)CC2=C([N]N=N2)C(B(O)O)C1", "anion": "NC1(NCc2cc(F)cc(C=O)c2)Cc2nn[n-]c2C(B(O)O)C1", "electron_affinity_kj_per_mol": 335}
{"radical": "NC1(NCc2cc(F)cc(C=O)c2)Cc2nn[nH]c2C(B([O])O)C1", "anion": "NC1(NCc2cc(F)cc(C=O)c2)Cc2nn[nH]c2C(B([O-])O)C1", "electron_affinity_kj_per_mol": 393}
{"radical": "CC1(C=N[O])CCOC1", "anion": "CC1(C=N[O-])CCOC1", "electron_affinity_kj_per_mol": 168}
{"radical": "N#C[N]c1cc(C(O)c2nncs2)cc([N+](=O)[O-])c1COCN", "anion": "N#C[N-]c1cc(C(O)c2nncs2)cc([N+](=O)[O-])c1COCN", "electron_affinity_kj_per_mol": 377}
{"radical": "N#CNc1cc(C([O])c2nncs2)cc([N+](=O)[O-])c1COCN", "anion": "N#CNc1cc(C([O-])c2nncs2)cc([N+](=O)[O-])c1COCN", "electron_affinity_kj_per_mol": 338}
{"radical": "[NH]c1cocc1N", "anion": "[NH-]c1cocc1N", "electron_affinity_kj_per_mol": 118}